Geometry (computed, gas phase, Å, at the energy minimum)

CC/C=C\C=C/CF, C7H11F

19
C7H11F
C 1.76 -1.20 1.08
H -0.88 2.86 -2.56
C -0.95 1.85 -0.64
C 0.93 -0.30 0.54
H 1.65 -2.52 2.76
H 1.37 0.61 0.14
H -2.14 1.63 -2.45
H 0.07 2.11 -0.38
H 2.82 -0.99 1.08
H -2.40 0.28 -0.13
H -0.97 -1.33 0.79
H 0.32 -2.71 1.61
C -1.34 0.52 -0.08
C -1.12 1.88 -2.16
C 1.38 -2.49 1.71
F 2.07 -3.53 1.09
H -0.46 1.15 -2.63
C -0.52 -0.42 0.44
H -1.59 2.61 -0.20

Rotational constants (GHz): 6.037, 0.670, 0.660

CC/C=C\C=C\CF, C7H11F

19
C7H11F
F -2.60 2.82 1.90
H 3.45 -1.21 -0.84
C 0.85 -1.47 -0.02
C -1.92 0.66 1.23
H -0.38 -1.47 1.67
C -0.14 -0.96 0.74
H -2.15 0.14 2.16
H 1.32 -1.72 -2.06
H 2.85 0.40 -0.48
H -0.72 0.76 -0.47
H 0.71 -0.13 -1.69
C 1.35 -0.93 -1.32
C -2.75 1.85 0.91
C -0.94 0.21 0.44
H -2.44 2.29 -0.04
H 3.17 -0.07 -2.15
H -3.81 1.60 0.86
C 2.79 -0.42 -1.19
H 1.36 -2.35 0.35

Rotational constants (GHz): 4.999, 0.665, 0.624

N[C@@]12CCC[C@@H](C(F)(F)F)CC[C@@H]1COCC2, C12H20F3NO

37
C12H20F3NO
C 0.72 0.53 2.25
C 0.86 0.96 3.69
C 0.13 -0.50 -1.41
H -2.39 0.17 0.82
H 0.74 1.05 -2.61
F -0.10 0.43 4.46
C 1.83 0.88 -0.05
H -0.40 -2.45 -0.68
H -1.10 -0.98 0.94
H 2.82 0.45 1.82
H 0.46 -2.47 -2.22
H -2.15 0.41 -2.66
H -0.82 1.37 -0.94
H 2.16 -1.02 -1.05
C -0.63 1.00 1.69
C 1.95 1.01 1.47
F 2.03 0.57 4.21
H 1.15 -1.14 0.36
N 0.42 0.09 -2.73
H -1.99 -3.08 -2.41
O -2.64 -1.32 -1.67
H 2.79 1.13 -0.49
H 1.19 -0.41 -3.16
C -2.30 0.05 -1.64
H 2.14 2.06 1.72
H 0.72 -0.56 2.29
C -1.04 0.31 -0.81
H -0.53 2.00 1.27
C 1.37 -0.51 -0.50
C -1.64 -2.05 -2.37
C -0.31 -1.95 -1.65
H -1.55 -1.66 -3.39
H 1.13 1.63 -0.40
H -3.15 0.57 -1.20
C -1.32 0.06 0.68
F 0.79 2.29 3.84
H -1.31 1.10 2.54

Rotational constants (GHz): 0.973, 0.249, 0.225

N[C@@]12CCC[C@H](C(F)(F)F)CC[C@@H]1COCC2, C12H20F3NO

37
C12H20F3NO
F 0.37 -0.09 -4.45
H 2.44 -0.19 0.93
H -0.66 1.17 4.23
H -1.87 -0.37 -1.64
C -1.34 -1.15 0.29
C -1.16 0.03 2.46
H 2.67 -1.04 -1.37
C 1.55 -0.33 0.32
C 1.36 -0.19 -3.54
C -0.96 0.20 0.94
H 1.20 -1.34 0.54
C 0.82 -0.27 -2.13
C 0.49 0.71 0.71
H 1.77 2.15 1.71
H -0.71 -1.94 0.71
C 1.98 -0.22 -1.14
H 1.37 0.74 2.70
F 2.14 0.89 -3.72
H -2.83 0.99 0.60
H -1.66 2.11 0.80
H -0.45 -0.72 2.83
C -0.99 1.35 3.20
H 0.49 -2.31 -1.50
C 0.97 1.45 1.97
N -1.86 1.21 0.37
H -2.16 -0.37 2.66
F 2.09 -1.26 -3.87
C -1.38 -1.26 -1.23
C -0.07 -1.51 -1.98
H 0.20 0.62 -2.02
H 0.42 1.46 -0.08
H -2.04 -2.11 -1.46
H -1.93 1.90 3.24
H -2.35 -1.36 0.65
O -0.07 2.21 2.55
H -0.34 -1.88 -2.97
H 2.53 0.71 -1.28

Rotational constants (GHz): 0.957, 0.260, 0.237

O=S(=O)(C1CCCC1)C1CCC1, C9H16O2S

28
C9H16O2S
C 1.83 2.67 1.82
H -0.79 -1.58 -3.49
O -0.77 -0.23 2.18
H 0.23 -2.65 -2.52
H 1.07 -0.42 -1.91
C -0.52 -1.85 -2.47
C -1.70 -2.30 -1.62
H -0.21 2.34 2.57
H 0.80 -1.37 0.27
H -0.20 3.57 1.28
H -0.61 -3.18 0.03
O -2.00 0.71 0.24
H 2.22 2.83 2.81
C 0.03 -0.67 -1.67
H 2.30 3.37 1.13
H -0.58 0.21 -1.87
C -1.15 -2.26 -0.19
H -1.92 -2.14 0.56
H 0.47 1.82 -0.37
H 2.64 0.96 0.56
H -2.08 -3.29 -1.89
C 0.29 2.68 1.66
H 1.79 0.50 2.06
C 0.45 1.50 0.67
C 1.85 1.23 1.26
C -0.14 -1.09 -0.20
H -2.52 -1.59 -1.72
S -0.77 0.23 0.82

Rotational constants (GHz): 1.758, 0.542, 0.493

C[C@@H](C(N)=O)n1nnc(O)n1, C4H7N5O2

18
C4H7N5O2
N 0.36 -0.83 2.00
H 1.85 -0.41 -0.85
O 2.58 -0.75 1.55
H -0.56 -0.53 1.74
C 1.43 -0.56 1.22
H 1.29 1.99 -1.10
C -2.18 -0.34 -1.00
H 2.37 1.76 0.29
N -1.62 -1.02 -2.01
O -3.49 -0.17 -0.84
H -3.92 -0.63 -1.57
N -0.16 -0.25 -0.69
C 1.37 1.56 -0.10
N -1.31 0.17 -0.14
H 0.54 -1.15 2.93
N -0.32 -0.95 -1.79
H 0.63 2.03 0.54
C 1.15 0.06 -0.16

Rotational constants (GHz): 2.406, 0.707, 0.658